Bonds broken and formed (calculated, isolated molecules, 298.15 K, bond dissociation enthalpies in kcal/mol, machine-learned potential, ±0.6 kcal/mol)

CN(C)C(C=O)NC(=O)c1ccccc1 + [H][H] → O=CCNC(=O)c1ccccc1 + CNC: ΔH -7.1 kcal/mol
  broken: C-N in CN(C)C(C=O)NC(=O)c1ccccc1 62.1, H-H in [H][H] 104.1
  formed: C-H in O=CCNC(=O)c1ccccc1 79.5, N-H in CNC 93.8

CN(C)C(O)NC(=O)c1ccccc1 + [H][H] → CN(C)CNC(=O)c1ccccc1 + O: ΔH -10.5 kcal/mol
  broken: C-O in CN(C)C(O)NC(=O)c1ccccc1 96.6, H-H in [H][H] 104.1
  formed: C-H in CN(C)CNC(=O)c1ccccc1 92.6, O-H in O 118.6